Computed tautomers (gas phase, 298.15 K, machine-learned potential, ±1.5 kJ/mol):

| tautomer A | tautomer B | ΔH (A to B) (kJ/mol) | ΔG (A to B) (kJ/mol) | B at equilibrium (%) |
| --- | --- | --- | --- | --- |
| C=C=CCC=C(O)O | C=C=CCCC(=O)O | -104.5 | -105.1 | >99 |
| C=C=CCCC(=C)O | C=C=CCCC(C)=O | -51.6 | -54.6 | >99 |
| C=C=CCC=C(C)O | C=C=CCCC(C)=O | -42.9 | -46.5 | >99 |